## Proton affinities, calculated (isolated molecules, 298.15 K, ±0.02 eV)

### CCOC1CCCCN(CNc2ncco2)C(Cl)(OC)C1

| ion formed | atom | proton affinity (eV) |
| --- | --- | --- |
| CCOC1CCCCN(CNc2[nH+]cco2)C(Cl)(OC)C1 | N | 10.145 |
| CCOC1CCCC[NH+](CNc2ncco2)C(Cl)(OC)C1 | N | 9.906 |
| CCOC1CCCCN(C[NH2+]c2ncco2)C(Cl)(OC)C1 | N | 9.282 |

### O=C(O)Cc1cccnc1O

| ion formed | atom | proton affinity (eV) |
| --- | --- | --- |
| O=C(O)Cc1ccc[nH+]c1O | N | 9.857 |
| OC(=[OH+])Cc1cccnc1O | O | 8.825 |

### CS(=O)(=O)C1CCC(=O)C(C#N)C1

| ion formed | atom | proton affinity (eV) |
| --- | --- | --- |
| CS(=O)(=O)C1CCC(=O)C(C#[NH+])C1 | N | 8.391 |
| CS(=O)(=O)C1CCC(=[OH+])C(C#N)C1 | O | 8.338 |
| CS(=O)(=[OH+])C1CCC(=O)C(C#N)C1 | O | 8.305 |

### C1CC(C2CO2)N1

| ion formed | atom | proton affinity (eV) |
| --- | --- | --- |
| C1CC(C2CO2)[NH2+]1 | N | 9.869 |

### CN(CC(=O)O)C(=O)Cc1ccccc1

| ion formed | atom | proton affinity (eV) |
| --- | --- | --- |
| CN(CC(=O)O)C(=[OH+])Cc1ccccc1 | O | 9.626 |

### CCc1ncc(C(=O)O)cn1

| ion formed | atom | proton affinity (eV) |
| --- | --- | --- |
| CCc1ncc(C(=O)O)c[nH+]1 | N | 9.316 |
| CCc1ncc(C(O)=[OH+])cn1 | O | 8.205 |

### CS(=O)(=O)OCCc1cccs1

| ion formed | atom | proton affinity (eV) |
| --- | --- | --- |
| CS(=O)(=[OH+])OCCc1cccs1 | O | 8.685 |
| CS(=O)(=O)[OH+]CCc1cccs1 | O | 7.992 |

### O=C(O)C#CCc1ccc(F)cc1

| ion formed | atom | proton affinity (eV) |
| --- | --- | --- |
| OC(=[OH+])C#CCc1ccc(F)cc1 | O | 8.398 |

### C=Cc1cc(Cl)nc(Br)c1

| ion formed | atom | proton affinity (eV) |
| --- | --- | --- |
| C=Cc1cc(Cl)[nH+]c(Br)c1 | N | 9.333 |

### CC(=O)NC=CN(C)C

| ion formed | atom | proton affinity (eV) |
| --- | --- | --- |
| CC(=O)NC=C[NH+](C)C | N | 10.183 |
| CC(=[OH+])NC=CN(C)C | O | 9.643 |

### CC(=O)Nc1ncc(N(C)C)cn1

| ion formed | atom | proton affinity (eV) |
| --- | --- | --- |
| CC(=O)Nc1ncc(N(C)C)c[nH+]1 | N | 10.216 |
| CC(=[OH+])Nc1ncc(N(C)C)cn1 | O | 10.050 |
| CC(=O)Nc1ncc([NH+](C)C)cn1 | N | 9.303 |